Calculated positions (Å), relaxed positions (Å), forces (kcal/mol/Å, ±0.2) and work on the way back, half of force times distance (kcal/mol), a distorted molecule. Atoms in the order of the SMILES, hydrogens last

NC/C=C\C=C/Cl:

15
positions, relaxed positions, forces, work
N -0.632 -0.436 -2.545 -0.632 -0.436 -2.545 0.2 -2.8 6.9 0.0
C 0.460 -0.425 -1.567 0.460 -0.425 -1.567 22.9 75.0 -53.8 0.0
C 0.174 -0.753 -0.245 0.110 -1.072 -0.261 -34.4 -279.9 -106.7 46.6
C -0.013 -0.470 0.935 -0.013 -0.470 0.935 -9.5 102.7 147.8 0.0
C 0.209 0.939 1.194 0.209 0.939 1.194 -2.8 22.4 35.2 0.0
C 0.099 1.538 2.385 0.099 1.538 2.385 1.6 4.4 -4.2 0.0
Cl -0.324 0.712 3.839 -0.324 0.712 3.839 -0.3 -1.2 0.2 0.0
H -0.867 -1.389 -2.788 -0.867 -1.389 -2.788 -0.1 -2.0 2.1 0.0
H -1.463 -0.037 -2.127 -1.463 -0.037 -2.127 -0.3 0.2 -0.7 0.0
H 1.308 -0.942 -2.017 1.308 -0.942 -2.017 -2.1 -3.7 9.6 0.0
H 0.771 0.608 -1.422 0.771 0.608 -1.422 8.9 16.0 -26.6 0.0
H -0.101 -2.135 -0.311 -0.101 -2.135 -0.311 14.8 75.2 0.0 0.0
H -0.306 -1.071 1.786 -0.306 -1.071 1.786 1.0 -6.5 -10.7 0.0
H 0.483 1.587 0.372 0.483 1.587 0.372 0.1 -0.3 -0.5 0.0
H 0.266 2.593 2.527 0.266 2.593 2.527 0.0 0.4 1.2 0.0

Sum of the work: 46.6 kcal/mol. Energy above the relaxed shape: 56.4 kcal/mol